Isomers of C14H22BNO5, computed (isolated molecules, 298.15 K, ±0.3 kcal/mol):

| isomer | relative enthalpy (kcal/mol) |
| --- | --- |
| CC(C)(C)[C@@]1(C(=O)O)C[C@@H]2C[C@H](B(O)O)C[C@@H](C#N)[C@H]2O1 | 2.9 |
| CC(C)(C)[C@@]1(C(=O)O)C[C@@H]2C[C@@H](B(O)O)C[C@@H](C#N)[C@@H]2O1 | 1.4 |
| CC(C)(C)[C@@]1(C(=O)O)C[C@@H]2C[C@H](B(O)O)C[C@H](C#N)[C@@H]2O1 | 1.9 |
| CC(C)(C)[C@@]1(C(=O)O)C[C@@H]2C[C@H](B(O)O)C[C@@H](C#N)[C@@H]2O1 | 0.0 |